# Proton affinities (computed, gas phase, 298.15 K, ±0.5 kcal/mol)

## Fc1ccc(C(F)(F)F)cn1

ion formed               atom  proton affinity (kcal/mol)
Fc1ccc(C(F)(F)F)c[nH+]1  N     202.6

## Fc1ccc(C2CC2)cn1

ion formed            atom  proton affinity (kcal/mol)
Fc1ccc(C2CC2)c[nH+]1  N     216.4

## Fc1ccc(Cc2ccccc2)cn1

ion formed                atom  proton affinity (kcal/mol)
Fc1ccc(Cc2ccccc2)c[nH+]1  N     217.7